**Bond dissociation enthalpy by substituent (calculated, isolated molecules, 298.15 K, from a machine-learned potential, ±0.6 kcal/mol)**

substituent: molecule; product; bond dissociation enthalpy (kcal/mol)
cyclopropyl: CC(C)c1cccc(C2CC2)c1; CC(C)c1cc[c]c(C2CC2)c1 + [H]; 112.3
benzyl: CC(C)c1cccc(Cc2ccccc2)c1; CC(C)c1cc[c]c(Cc2ccccc2)c1 + [H]; 112.7
4-chlorophenyl: CC(C)c1cccc(-c2ccc(Cl)cc2)c1; CC(C)c1cc[c]c(-c2ccc(Cl)cc2)c1 + [H]; 112.8
2-hydroxyethyl: CC(C)c1cccc(CCO)c1; CC(C)c1cc[c]c(CCO)c1 + [H]; 112.8
H: isopropylbenzene, CC(C)c1ccccc1; CC(C)c1cc[c]cc1 + [H]; 112.9
allyl: C=CCc1cccc(C(C)C)c1; C=CCc1[c]ccc(C(C)C)c1 + [H]; 113.0
mercapto: CC(C)c1cccc(S)c1; CC(C)c1cc[c]c(S)c1 + [H]; 113.1
amino: CC(C)c1cccc(N)c1; CC(C)c1cc[c]c(N)c1 + [H]; 113.4
hydroxy: CC(C)c1cccc(O)c1; CC(C)c1cc[c]c(O)c1 + [H]; 113.5
carboxy: CC(C)c1cccc(C(=O)O)c1; CC(C)c1cc[c]c(C(=O)O)c1 + [H]; 114.1
ethynyl: C#Cc1cccc(C(C)C)c1; C#Cc1[c]ccc(C(C)C)c1 + [H]; 114.2
chloro: CC(C)c1cccc(Cl)c1; CC(C)c1cc[c]c(Cl)c1 + [H]; 114.7

tert-butyl: CC(C)CC(N)C(C)(C)C; CC(C)C[CH]C(C)(C)C + [NH2]; 84.3
H: CC(C)CCN; [CH2]CC(C)C + [NH2]; 85.1
methyl: CC(C)CC(C)N; C[CH]CC(C)C + [NH2]; 85.5
chloromethyl: CC(C)CC(N)CCl; CC(C)C[CH]CCl + [NH2]; 85.6
benzyl: CC(C)CC(N)Cc1ccccc1; CC(C)C[CH]Cc1ccccc1 + [NH2]; 86.5
aminomethyl: CC(C)CC(N)CN; CC(C)C[CH]CN + [NH2]; 86.7
carboxymethyl: CC(C)CC(N)CC(=O)O; CC(C)C[CH]CC(=O)O + [NH2]; 87.2
propargyl: C#CCC(N)CC(C)C; C#CC[CH]CC(C)C + [NH2]; 87.7

allyl: C=CCc1cccc(CCC#N)c1; C=CCc1c[c]cc(CCC#N)c1 + [H]; 112.6
phenyl: N#CCCc1cccc(-c2ccccc2)c1; N#CCCc1c[c]cc(-c2ccccc2)c1 + [H]; 112.6
vinyl: C=Cc1cccc(CCC#N)c1; C=Cc1c[c]cc(CCC#N)c1 + [H]; 112.7
acetyl: CC(=O)c1cccc(CCC#N)c1; CC(=O)c1c[c]cc(CCC#N)c1 + [H]; 112.8
H: N#CCCc1ccccc1; N#CCCc1c[c]ccc1 + [H]; 112.8
acetoxy: CC(=O)Oc1cccc(CCC#N)c1; CC(=O)Oc1c[c]cc(CCC#N)c1 + [H]; 113.0
chloro: N#CCCc1cccc(Cl)c1; N#CCCc1c[c]cc(Cl)c1 + [H]; 113.1
ethynyl: C#Cc1cccc(CCC#N)c1; C#Cc1c[c]cc(CCC#N)c1 + [H]; 113.1
formyl: N#CCCc1cccc(C=O)c1; N#CCCc1c[c]cc(C=O)c1 + [H]; 113.3
carboxy: N#CCCc1cccc(C(=O)O)c1; N#CCCc1c[c]cc(C(=O)O)c1 + [H]; 113.3
nitro: N#CCCc1cccc([N+](=O)[O-])c1; N#CCCc1c[c]cc([N+](=O)[O-])c1 + [H]; 113.7